Vibrations, calculated (isolated molecules, harmonic)

**C[S@](=O)CC=C=Cc1ccncc1, C10H11NOS**

Vibrational wavenumbers, cm⁻¹: 19, 32, 60, 92, 109, 168, 207, 231, 285, 305, 310, 342, 379, 387, 437, 522, 562, 633, 672, 676, 701, 756, 799, 831, 852, 868, 885, 905, 946, 954, 983, 1006, 1007, 1027, 1088, 1105, 1113, 1135, 1159, 1219, 1238, 1241, 1260, 1313, 1329, 1361, 1433, 1454, 1461, 1467, 1476, 1532, 1607, 1643, 2008, 3044, 3066, 3132, 3151, 3151, 3152, 3161, 3173, 3174, 3191, 3194
Zero-point energy: 491.6 kJ/mol
Entropy at 298.15 K (vibrations below 60 cm^-1 counted as 60): 476.0 J/(mol K)
Rotational constants (GHz): 1.563, 0.318, 0.282

**FC(F)c1ccc(CCl)s1, C6H5ClF2S**

Vibrational wavenumbers, cm⁻¹: 25, 41, 68, 131, 157, 271, 284, 365, 436, 540, 579, 609, 652, 682, 711, 741, 786, 824, 900, 920, 1062, 1088, 1111, 1150, 1223, 1250, 1264, 1296, 1357, 1370, 1421, 1489, 1532, 1598, 3100, 3104, 3163, 3210, 3224
Zero-point energy: 261.6 kJ/mol
Entropy at 298.15 K (vibrations below 60 cm^-1 counted as 60): 418.1 J/(mol K)
Rotational constants (GHz): 2.390, 0.473, 0.440